**Calculated bond lengths and angles of CCc1cccc(C(=O)CO)c1 (gas phase, atoms numbered as in the SMILES, hydrogens last)**

bond: length (Å)
C1-C2: 1.528
C2-C3: 1.504
C3:C4: 1.397
C4:C5: 1.390
C5:C6: 1.389
C6:C7: 1.395
C7-C8: 1.484
C8=O9: 1.217
C8-C10: 1.517
C10-O11: 1.397
C7:C12: 1.395
C12:C3: 1.390

angle: value (degrees)
C1-C2-C3: 111.7
C2-C3-C4: 120.8
C2-C3-C12: 120.8
C4-C3-C12: 118.4
C3-C4-C5: 121.1
C4-C5-C6: 120.0
C5-C6-C7: 119.6
C6-C7-C8: 121.6
C6-C7-C12: 119.8
C8-C7-C12: 118.5
C7-C8-O9: 122.0
C7-C8-C10: 119.5
O9-C8-C10: 118.4
C8-C10-O11: 110.8